# Isomers of C12H11F3OS, calculated (isolated molecules, 298.15 K, ±1.1 kJ/mol)

isomer: enthalpy above the lowest of these (kJ/mol)
C=C[C@H](S/C=C\OC(F)(F)F)c1ccccc1: 0
C=C[C@H](S/C=C/OC(F)(F)F)c1ccccc1: 1